Computed bond strengths (gas phase, 298.15 K, some bonds left out, ±0.5 kcal/mol)

FC(F)(F)c1ccc2cccc(C3CC3)c2c1

bond	radicals formed	bond dissociation enthalpy (kcal/mol)
C-H	FC(F)(F)c1ccc2cccc([C]3CC3)c2c1 + [H]	95.3
C-H	FC(F)(F)c1ccc2cccc(C3[CH]C3)c2c1 + [H]	109.0
C-C	F[C](F)F + [c]1ccc2cccc(C3CC3)c2c1	111.1
C-H	FC(F)(F)c1ccc2c[c]cc(C3CC3)c2c1 + [H]	112.7
C-H	FC(F)(F)c1ccc2cc[c]c(C3CC3)c2c1 + [H]	112.9
C-C	FC(F)(F)c1ccc2ccc[c]c2c1 + [CH]1CC1	113.0
C-H	FC(F)(F)c1c[c]c2cccc(C3CC3)c2c1 + [H]	113.5
C-H	FC(F)(F)c1ccc2[c]ccc(C3CC3)c2c1 + [H]	113.5
C-H	FC(F)(F)c1[c]c2c(C3CC3)cccc2cc1 + [H]	114.1
C-H	FC(F)(F)c1[c]cc2cccc(C3CC3)c2c1 + [H]	114.2
C-F	[F] + F[C](F)c1ccc2cccc(C3CC3)c2c1	118.5

COCOC(=O)C[N+](=O)[O-]

bond	radicals formed	bond dissociation enthalpy (kcal/mol)
C-N	[CH2]C(=O)OCOC + O=[N+][O-]	52.8
C-O	[CH3] + [O]COC(=O)C[N+](=O)[O-]	84.0
C-C	COCO[C]=O + [CH2][N+](=O)[O-]	87.5
C-O	C[O] + [CH2]OC(=O)C[N+](=O)[O-]	90.4
C-O	[CH2]OC + [O]C(=O)C[N+](=O)[O-]	93.8
C-O	COC[O] + O=[C]C[N+](=O)[O-]	97.5
C-H	[CH2]OCOC(=O)C[N+](=O)[O-] + [H]	98.6
C-H	COCOC(=O)[CH][N+](=O)[O-] + [H]	98.9
C-H	CO[CH]OC(=O)C[N+](=O)[O-] + [H]	99.6

O=C(O)CC(F)C(F)F

bond	radicals formed	bond dissociation enthalpy (kcal/mol)
C-C	[CH2]C(=O)O + F[CH]C(F)F	89.1
C-C	O=[C]O + [CH2]C(F)C(F)F	93.2
C-C	O=C(O)C[CH]F + F[CH]F	94.4
C-H	O=C(O)[CH]C(F)C(F)F + [H]	97.7
C-H	O=C(O)C[C](F)C(F)F + [H]	100.4
C-H	O=C(O)CC(F)[C](F)F + [H]	102.6
C-O	O=[C]CC(F)C(F)F + [OH]	110.3
O-H	[O]C(=O)CC(F)C(F)F + [H]	111.0
C-F	O=C(O)C[CH]C(F)F + [F]	111.8
C-F	O=C(O)CC(F)[CH]F + [F]	119.9

COC1CCOC1C

bond	radicals formed	bond dissociation enthalpy (kcal/mol)
C-O	[CH3] + CC1OCCC1[O]	83.3
C-C	COC1[CH]OCC1 + [CH3]	85.2
C-O	C[O] + CC1[CH]CCO1	85.3
C-H	COC1CCO[C]1C + [H]	92.3
C-H	COC1C[CH]OC1C + [H]	94.8
C-H	[CH2]OC1CCOC1C + [H]	95.8
C-H	CO[C]1CCOC1C + [H]	96.2
C-H	COC1[CH]COC1C + [H]	99.3
C-H	[CH2]C1OCCC1OC + [H]	102.7

O=[N+]([O-])C1CCCC(C2CC2)N1

bond	radicals formed	bond dissociation enthalpy (kcal/mol)
C-N	O=[N+][O-] + [CH]1CCCC(C2CC2)N1	60.0
C-H	O=[N+]([O-])C1CCC[C](C2CC2)N1 + [H]	92.4
C-C	O=[N+]([O-])C1CCC[CH]N1 + [CH]1CC1	95.4
C-H	O=[N+]([O-])C1C[CH]CC(C2CC2)N1 + [H]	99.6
C-H	O=[N+]([O-])C1[CH]CCC(C2CC2)N1 + [H]	99.9
N-H	O=[N+]([O-])C1CCCC(C2CC2)[N]1 + [H]	100.7
C-H	O=[N+]([O-])C1CC[CH]C(C2CC2)N1 + [H]	101.0
C-H	O=[N+]([O-])C1CCCC([C]2CC2)N1 + [H]	107.9
C-H	O=[N+]([O-])C1CCCC(C2[CH]C2)N1 + [H]	109.3

C=CC1CCCSC1

bond	radicals formed	bond dissociation enthalpy (kcal/mol)
C-H	C=C[C]1CCCSC1 + [H]	83.7
C-H	C=CC1CC[CH]SC1 + [H]	93.4
C-H	C=CC1[CH]SCCC1 + [H]	93.5
C-H	C=CC1C[CH]CSC1 + [H]	98.0
C-C	[CH]=C + [CH]1CCCSC1	98.8
C-H	C=CC1[CH]CCSC1 + [H]	99.5
C-H	C=[C]C1CCCSC1 + [H]	107.8
C-H	[CH]=CC1CCCSC1 + [H]	111.0

CCc1ccc(CCl)cc1

bond	radicals formed	bond dissociation enthalpy (kcal/mol)
C-Cl	[CH2]c1ccc(CC)cc1 + [Cl]	71.6
C-C	[CH3] + [CH2]c1ccc(CCl)cc1	77.3
C-H	CCc1ccc([CH]Cl)cc1 + [H]	86.3
C-H	C[CH]c1ccc(CCl)cc1 + [H]	87.1
C-C	CCc1cc[c]cc1 + [CH2]Cl	101.1
C-H	[CH2]Cc1ccc(CCl)cc1 + [H]	101.8
C-C	[CH2]C + ClCc1cc[c]cc1	102.6
C-H	CCc1[c]cc(CCl)cc1 + [H]	112.7
C-H	CCc1c[c]c(CCl)cc1 + [H]	112.9

COC(O)C[SiH3]

bond	radicals formed	bond dissociation enthalpy (kcal/mol)
C-O	[CH3] + [O]C(O)C[SiH3]	84.6
C-C	CO[CH]O + [CH2][SiH3]	87.2
C-Si	[CH2]C(O)OC + [SiH3]	87.8
C-O	C[O] + O[CH]C[SiH3]	90.4
Si-H	COC(O)C[SiH2] + [H]	92.5
C-H	CO[C](O)C[SiH3] + [H]	95.8
C-H	[CH2]OC(O)C[SiH3] + [H]	97.4
C-O	CO[CH]C[SiH3] + [OH]	98.6
C-H	COC(O)[CH][SiH3] + [H]	98.8
O-H	COC([O])C[SiH3] + [H]	105.8